**Geometry (calculated, isolated molecules, Å, at the energy minimum)**

COC[C@@](C)(C(=O)Oc1ccnnc1)[C@@]1(C)C[C@@H]2CCCC[C@H]2S1, C18H26N2O3S

Rotational constants (GHz): 0.446, 0.115, 0.109

50
COC[C@@](C)(C(=O)Oc1ccnnc1)[C@@]1(C)C[C@@H]2CCCC[C@H]2S1 C18H26N2O3S
H -1.3567 1.8893 0.5565
O 1.7755 -0.1636 -1.5931
C -1.0283 0.0761 -1.4348
H -2.0806 -2.1888 -0.4561
H 0.2357 3.6627 1.2821
C -0.7224 1.7310 1.4355
C -2.8408 1.6672 2.7869
C 1.0962 -1.1002 -1.2804
O 1.5185 -2.3964 -1.4040
C -0.1036 -0.6315 0.8523
H -2.0313 0.2029 -1.0149
S -1.7566 -0.6810 1.6935
H -2.7002 0.9007 -3.2500
O -1.1030 -0.3324 -2.7846
N 5.2519 -3.4108 -2.8075
C 0.8370 -1.6208 1.5439
C -2.4995 3.0503 3.3469
H -3.4168 3.6005 3.5597
H -0.4900 1.0259 -1.3713
H 0.8720 -1.3935 2.6076
C -1.5464 0.9519 2.4477
H -3.4429 1.7643 1.8794
H -1.7244 0.2895 -4.6041
H -3.4265 1.0968 3.5087
H -0.9557 0.8360 3.3631
H 0.5107 -2.6521 1.4318
C 3.5605 -3.5692 -1.2594
H -1.3570 4.8113 2.8450
H 1.8508 -1.5301 1.1455
C 3.2588 -2.0789 -3.0808
H -2.1845 4.0774 1.4841
H 0.2833 2.9496 2.8885
C -1.6856 0.6687 -3.5874
H -1.1102 -2.6090 -1.8661
H 1.1231 0.7848 1.9174
C -1.0629 -2.3293 -0.8175
C 4.5240 -2.5157 -3.4698
H 0.9942 1.1516 0.2070
H 2.7077 -1.3502 -3.6525
C 0.4291 0.8097 1.0730
H -0.6033 -3.1434 -0.2658
C -0.3484 3.0912 2.0057
H -1.9769 2.9270 4.3000
N 4.7589 -3.9448 -1.6905
H -1.0891 1.5854 -3.5648
H 4.9867 -2.1277 -4.3663
C -1.6168 3.8537 2.3921
C 2.7701 -2.6358 -1.9238
C -0.2939 -1.0154 -0.6599
H 3.2092 -4.0352 -0.3488

COC[C@@](C)(C(=O)Oc1ccnnc1)[C@@]1(C)C[C@H]2CCCC[C@H]2S1, C18H26N2O3S

Rotational constants (GHz): 0.279, 0.180, 0.124

50
COC[C@@](C)(C(=O)Oc1ccnnc1)[C@@]1(C)C[C@H]2CCCC[C@H]2S1 C18H26N2O3S
H 3.4922 4.8063 3.3625
H -1.6132 0.5675 0.9001
H -1.9164 -1.0447 1.5789
H -0.1477 -3.7454 3.8198
C 0.1166 -3.9652 2.7812
H 0.1788 3.7683 0.0666
H -1.3970 0.2710 2.6247
O 0.5138 1.7877 1.6260
C 0.9187 3.9528 0.8332
C -0.0028 -0.2991 -2.6008
H 1.1812 -4.2139 2.7368
C 0.5389 -1.7285 2.3228
H -2.9078 -0.6154 -4.0806
C 2.1869 3.2242 2.7048
C 1.1072 0.5740 1.8172
N 2.4044 5.4386 1.7640
C -1.0439 -1.3100 -2.1127
H 1.9258 -2.4827 0.2072
C 0.1761 -0.5605 1.3991
H -0.4663 -4.8128 2.4338
H -0.0540 -2.8263 -0.9022
C 0.4855 -0.8984 -0.1066
H 2.4965 2.5094 3.4474
C -2.4322 -0.6828 -1.9793
C -1.8499 1.1779 -3.5420
C -1.2824 -0.1639 1.6320
H -1.8279 1.8885 -2.7123
H -0.4787 -0.0345 -4.6542
H 0.2839 -1.4485 3.3541
C -2.8534 0.0741 -3.2317
O 2.2205 0.4435 2.2447
H -3.8517 0.4925 -3.0976
N 1.4776 5.1544 0.8457
C 2.7370 4.5065 2.6495
C 1.2406 2.9493 1.7472
H -1.1051 -2.1184 -2.8487
H 2.6514 -0.8621 0.1907
H 1.6130 -1.9229 2.2948
H 0.2753 1.3727 -3.9301
C 1.8877 -1.4954 -0.2557
H -3.1477 -1.4730 -1.7416
H -2.1490 1.7322 -4.4324
H 0.9001 -0.8301 -2.9096
H -1.3909 -2.0469 -0.1092
H 2.1215 -1.6183 -1.3120
H -2.4305 0.0087 -1.1337
S 0.4094 0.6494 -1.1113
O -0.1837 -2.8735 1.9405
C -0.4618 0.5877 -3.7542
C -0.5465 -1.8640 -0.7668

COC[C@@](C)(C(=O)Oc1ccnnc1)[C@]1(C)C[C@@H]2CCCC[C@H]2S1, C18H26N2O3S

Rotational constants (GHz): 0.258, 0.185, 0.131

50
COC[C@@](C)(C(=O)Oc1ccnnc1)[C@]1(C)C[C@@H]2CCCC[C@H]2S1 C18H26N2O3S
H 0.3171 -1.5290 2.8679
C 0.6198 0.3622 -3.3480
C 1.4025 -0.6748 -3.8457
C 1.4279 -1.2521 1.0805
C 1.7120 0.0641 3.1753
H 2.1169 0.9129 2.6151
C -3.5416 3.2390 -0.8543
H 0.3685 2.4996 -3.3705
C 2.0180 1.7799 -4.5788
H -2.9312 -0.2538 -2.2955
N 2.4262 -0.4772 -4.6694
H 1.2150 0.4697 4.0589
C -0.4284 0.1384 1.7318
H -2.8576 3.8856 -0.2970
C -2.4933 1.3169 -0.0529
O 0.2356 1.4284 -0.9437
H 4.0262 -0.7544 1.7905
O -2.9191 2.0217 -1.1984
H -0.0103 1.0251 1.2582
C -2.2809 -1.5228 1.3900
H -2.1647 -1.7167 -1.6710
H 2.3342 2.7555 -4.9207
H -3.1112 -0.8730 1.6739
H 1.8811 -0.4280 0.5201
H -3.5629 -1.0158 -0.8403
C 3.5170 -1.5257 2.3753
H -2.6638 -2.3253 0.7643
H -1.1276 0.4598 2.5073
H 2.4376 -1.6607 4.2303
C 2.5070 -2.2424 1.4758
S 0.0879 -1.9480 0.0749
H 2.0467 -3.0764 2.0123
N 2.7419 0.7635 -5.0403
H -1.8459 1.9557 0.5536
H 4.2829 -2.2282 2.7054
H -4.4355 3.0655 -0.2477
C 0.7179 -0.6819 2.2981
C -2.6528 -0.7847 -1.3906
C -1.1741 -0.7314 0.6922
H 3.5873 -0.3372 4.1762
H -3.3581 1.0184 0.5510
H -3.8271 3.7295 -1.7800
H -1.8765 -1.9752 2.2940
C 2.8459 -0.8767 3.5856
C -0.5448 0.6019 -1.3295
C -1.7330 0.0779 -0.5272
C 0.9284 1.6471 -3.7206
H 3.0040 -2.6530 0.5960
O -0.4581 0.0251 -2.5618
H 1.1930 -1.6990 -3.5703

COCC(C)(C)[C@@H]1CC[C@@H](Cc2ccc3ccccc3c2)C[C@@H]1F, C22H29FO

Rotational constants (GHz): 0.627, 0.086, 0.085

53
COCC(C)(C)[C@@H]1CC[C@@H](Cc2ccc3ccccc3c2)C[C@@H]1F C22H29FO
C 0.8577 -2.1380 -3.3498
C -2.1025 1.7613 2.7199
H 2.5538 -4.1751 -2.9203
C 1.0499 -2.9119 -2.0439
C 2.0285 -1.1641 -0.3965
H 3.1980 -2.6834 -2.2216
O 2.7342 -4.1715 -0.8673
C -1.8671 4.2144 1.3965
C 0.5132 0.4400 0.8438
C -3.1897 2.5937 2.6481
H -4.9431 6.5809 1.1493
C -4.2098 4.7204 1.8809
C -0.6683 -0.4535 0.4842
H 0.7364 -2.7310 0.0576
H 2.9290 -1.7684 -0.2991
H 0.6200 1.1926 0.0556
C -1.7753 5.4589 0.7235
H 2.6578 0.2491 1.0700
H 0.2257 -4.7031 -1.1326
C 0.8396 -2.0340 -0.7818
C -4.0930 5.9177 1.2237
H -0.3288 -0.4334 -1.6310
C -0.7637 3.3336 1.4950
H -0.8145 -1.1889 1.2846
H -0.8313 5.7407 0.2752
F 2.2895 -0.2331 -1.4195
C -0.4265 -1.1761 -0.8366
H 1.0847 -2.7873 -4.1975
H 0.1661 0.4407 2.9675
H 4.1747 -5.4135 -1.6876
H -0.1746 -1.8092 -3.4599
H -4.1301 2.3060 3.1005
H 1.5035 -1.2640 -3.3999
C 4.0375 -4.7040 -0.8656
H -2.7802 7.2346 0.1187
C -2.8619 6.2898 0.6372
C 2.4623 -3.4843 -2.0715
H -1.2893 -1.7954 -1.0833
H 4.1804 -5.2194 0.0798
C -0.8627 2.1218 2.1368
H -1.5825 0.1394 0.4252
H 0.1828 -4.7000 -2.8987
H -0.9694 -3.7242 -1.9958
C 0.3074 1.1766 2.1708
H 0.1782 3.6314 1.0475
H 1.2176 1.7329 2.4080
H 4.7873 -3.9117 -0.9627
C 1.7915 -0.3892 0.8841
H -2.1845 0.8093 3.2288
C -3.1039 3.8401 1.9821
C 0.0604 -4.0791 -2.0096
H -5.1508 4.4296 2.3298
H 1.7363 -1.1089 1.7075

COCC(C)(C)[C@@H]1CC[C@@H](Cc2ccc3ccccc3c2)C[C@H]1F, C22H29FO

Rotational constants (GHz): 0.467, 0.092, 0.086

53
COCC(C)(C)[C@@H]1CC[C@@H](Cc2ccc3ccccc3c2)C[C@H]1F C22H29FO
H 0.4720 5.4511 2.0430
H -1.5953 4.7899 -1.5082
H -2.5294 -0.5663 -2.1048
H 0.0657 -3.1590 4.2853
C -0.6883 2.1951 -1.1336
H 1.4612 3.7490 -3.4137
H -0.5416 0.7393 -2.7132
H 1.5709 2.1267 -2.7327
C 1.3121 -5.5763 0.5785
C 2.3011 -6.1689 2.7001
H 1.3605 4.9913 -1.3789
H 0.2519 2.5448 -3.8361
H -2.6777 -1.3552 0.9289
C -1.9219 -1.8055 0.2800
C -0.0347 -3.3110 3.2183
H 2.7185 -7.1555 0.8219
F -2.2126 1.8078 -2.9641
H -0.3693 -1.1593 -1.0384
H -0.4187 -3.8761 -0.5910
C 0.5701 -4.5428 1.2037
H -1.6801 3.9760 -3.0751
H 0.2096 -0.2518 1.1824
H 1.4787 6.0946 0.7262
O 0.2437 4.4935 0.2785
C -2.0737 0.0931 -1.3639
C -0.4891 0.2797 0.5342
H 2.9698 -6.8024 3.2656
C -0.8789 -2.5206 2.4823
H 1.9120 4.5572 1.5051
H -0.4882 5.2520 -2.8023
H 1.7994 3.4655 -0.6008
H -1.2599 0.7128 1.1818
C -1.1545 -0.6887 -0.4339
H 1.1994 -5.7274 -0.4873
C -1.0072 4.4087 -2.3418
C 0.7147 -4.3412 2.6002
H -1.4473 -1.7385 2.9695
H 0.6677 2.0800 0.5381
C 1.0748 5.1841 1.1797
C 0.0173 3.3832 -1.8473
C 0.8750 2.9154 -3.0235
C -1.0290 -2.7082 1.0860
C 0.2380 1.4032 -0.1973
H 1.7009 -5.0193 4.3957
C -1.3175 1.1867 -2.0859
C 2.1574 -6.3703 1.3087
C -0.3118 -3.7092 0.4752
C 0.9507 4.1037 -0.8786
H -2.4546 -2.3967 -0.4682
H -1.4917 2.6165 -0.5211
H -2.8829 0.5495 -0.7861
H 1.0673 0.9770 -0.7719
C 1.5955 -5.1770 3.3304